**Calculated geometry and vibrations (isolated molecules, Å, at the energy minimum)**

**N#CO/N=C/n1cncn1, C4H3N5O**

Frequencies (harmonic, cm-1): 36, 91, 108, 139, 216, 352, 364, 438, 480, 638, 641, 679, 811, 884, 918, 920, 963, 968, 1021, 1118, 1150, 1230, 1242, 1315, 1355, 1420, 1482, 1556, 1701, 2304, 3205, 3278, 3282
Zero-point energy: 51.9 kcal/mol
Entropy at 298.15 K (vibrations below 60 cm^-1 counted as 60): 386.8 J/(mol K)
Rotational constants (GHz): 6.596, 0.574, 0.528

13
N#CO/N=C/n1cncn1
N 3.3159 1.0989 3.2201
C 2.8317 1.0783 2.1676
O 2.3569 1.1017 0.9576
N 1.1008 0.3966 0.9260
C 0.6751 0.4494 -0.2722
N -0.5275 -0.1580 -0.5810
C -1.4030 -0.8475 0.1987
N -2.4196 -1.2475 -0.5198
C -2.1217 -0.7701 -1.7679
N -0.9926 -0.1060 -1.8613
H 1.1792 0.9380 -1.0952
H -1.2370 -1.0127 1.2485
H -2.7581 -0.9211 -2.6212

**N#CO/N=C\n1cncn1, C4H3N5O**

Frequencies (harmonic, cm-1): 43, 88, 110, 168, 234, 304, 482, 532, 539, 643, 656, 678, 784, 880, 886, 925, 933, 959, 1015, 1118, 1156, 1211, 1250, 1317, 1332, 1429, 1444, 1561, 1726, 2307, 3238, 3280, 3317
Zero-point energy: 52.2 kcal/mol
Entropy at 298.15 K (vibrations below 60 cm^-1 counted as 60): 382.3 J/(mol K)
Rotational constants (GHz): 4.706, 0.728, 0.630

13
N#CO/N=C\n1cncn1
N 3.0779 1.6109 -2.7421
C 2.2792 1.1481 -2.0422
O 1.3669 0.7181 -1.2201
N 1.2194 -0.7108 -1.3786
C 0.3284 -1.1463 -0.5779
N -0.4536 -0.4824 0.3493
C -0.5719 0.8202 0.7565
N -1.4796 0.9170 1.6886
C -1.9142 -0.3727 1.8386
N -1.3341 -1.2536 1.0627
H 0.1430 -2.2086 -0.6203
H 0.0153 1.6173 0.3445
H -2.6769 -0.6572 2.5410

**N#CONC1(NC[C@@H]2CN[C@@](F)(C(N)=O)N2)COC1, C9H15FN6O3**

Frequencies (harmonic, cm-1): 16, 25, 40, 43, 59, 83, 92, 124, 137, 162, 181, 221, 241, 273, 278, 324, 371, 384, 409, 414, 438, 448, 470, 493, 509, 542, 574, 596, 600, 614, 642, 682, 718, 758, 764, 784, 820, 846, 889, 897, 903, 954, 963, 984, 1012, 1023, 1037, 1059, 1072, 1081, 1094, 1112, 1132, 1140, 1155, 1157, 1168, 1193, 1236, 1240, 1264, 1285, 1300, 1318, 1346, 1350, 1377, 1387, 1411, 1425, 1454, 1471, 1501, 1505, 1507, 1510, 1526, 1529, 1620, 1772, 2294, 2982, 3029, 3051, 3058, 3062, 3103, 3116, 3127, 3145, 3465, 3530, 3548, 3582, 3600, 3736
Zero-point energy: 170.1 kcal/mol
Entropy at 298.15 K (vibrations below 60 cm^-1 counted as 60): 583.4 J/(mol K)
Rotational constants (GHz): 0.625, 0.195, 0.173

34
N#CONC1(NC[C@@H]2CN[C@@](F)(C(N)=O)N2)COC1
N -3.7301 -0.7338 2.7395
C -3.7765 -0.7131 1.5805
O -3.8722 -0.7452 0.2887
N -2.8291 0.1280 -0.2921
C -1.9850 -0.7397 -1.1208
N -1.1411 -1.6118 -0.3716
C -0.4310 -1.0424 0.7755
C 0.6881 -0.1257 0.3245
C 1.8173 -0.8134 -0.4331
N 2.9795 0.0487 -0.1951
C 2.7728 0.6719 1.0662
F 3.6431 0.1468 2.0283
C 3.0525 2.1809 0.9909
N 3.5164 2.7276 2.1322
O 2.7764 2.8071 -0.0152
N 1.4292 0.3760 1.4790
C -2.7342 -1.3759 -2.3000
O -2.3924 -0.2537 -3.1436
C -1.3789 0.1667 -2.2093
H -3.3907 0.7086 -0.9127
H -1.6620 -2.4306 -0.0898
H -1.0929 -0.5019 1.4582
H 0.0120 -1.8679 1.3311
H 0.2872 0.6999 -0.2784
H 1.6349 -0.9234 -1.4974
H 1.9965 -1.8012 -0.0067
H 3.0303 0.7813 -0.8926
H 3.8997 2.1295 2.8407
H 3.7442 3.7051 2.1270
H 0.9808 1.1252 1.9841
H -2.2608 -2.2953 -2.6456
H -3.8094 -1.5048 -2.1947
H -1.3890 1.2436 -2.0399
H -0.3857 -0.1673 -2.5077

**N#CONC1(NC[C@@H]2CN[C@](F)(C(N)=O)N2)COC1, C9H15FN6O3**

Frequencies (harmonic, cm-1): 22, 34, 45, 58, 67, 82, 97, 122, 155, 173, 200, 208, 239, 260, 283, 329, 349, 392, 411, 418, 434, 440, 459, 480, 502, 514, 552, 600, 622, 636, 662, 672, 716, 761, 776, 806, 825, 849, 859, 916, 916, 956, 972, 985, 995, 1020, 1031, 1046, 1066, 1080, 1112, 1118, 1135, 1143, 1159, 1169, 1191, 1198, 1243, 1258, 1260, 1268, 1312, 1316, 1333, 1361, 1384, 1396, 1408, 1428, 1444, 1496, 1500, 1511, 1520, 1525, 1529, 1553, 1617, 1766, 2293, 3009, 3038, 3051, 3058, 3067, 3072, 3114, 3115, 3120, 3418, 3512, 3562, 3579, 3602, 3743
Zero-point energy: 170.3 kcal/mol
Entropy at 298.15 K (vibrations below 60 cm^-1 counted as 60): 579.1 J/(mol K)
Rotational constants (GHz): 0.576, 0.270, 0.239

34
N#CONC1(NC[C@@H]2CN[C@](F)(C(N)=O)N2)COC1
N -1.8948 3.1943 -2.8862
C -1.4042 2.3708 -2.2319
O -0.9281 1.4636 -1.4413
N 0.4187 1.0498 -1.9281
C 1.3527 1.2618 -0.8180
N 1.1156 0.5668 0.4102
C 0.1428 1.1330 1.3416
C -0.8214 0.0953 1.9015
C -0.1264 -1.1083 2.5491
N -0.0813 -2.0648 1.4376
C -1.3048 -1.8911 0.7324
F -2.3105 -2.7176 1.3253
C -1.1882 -2.3467 -0.7334
N -1.8182 -3.4886 -1.0384
O -0.5241 -1.7008 -1.5267
N -1.6580 -0.5385 0.8724
C 2.7628 1.0982 -1.4204
O 2.9681 2.5221 -1.4078
C 1.7376 2.7398 -0.6907
H 0.2580 0.0430 -2.0054
H 0.9606 -0.4229 0.2582
H -0.4440 1.9237 0.8709
H 0.6589 1.5844 2.1948
H -1.4528 0.5978 2.6343
H 0.8793 -0.8684 2.8871
H -0.7145 -1.4823 3.3896
H 0.0627 -3.0226 1.7256
H -2.4351 -3.9142 -0.3725
H -1.7873 -3.8088 -1.9892
H -1.6877 -0.0364 -0.0027
H 2.8144 0.6880 -2.4281
H 3.4416 0.5791 -0.7455
H 1.9215 3.0530 0.3370
H 1.0860 3.4475 -1.2015

**N#CONc1cc(C(=O)O)cnn1, C6H4N4O3**

Frequencies (harmonic, cm-1): 26, 38, 60, 122, 150, 193, 227, 286, 370, 394, 401, 480, 491, 527, 595, 620, 642, 649, 739, 767, 784, 831, 935, 947, 965, 993, 1038, 1105, 1121, 1142, 1195, 1218, 1301, 1372, 1413, 1448, 1480, 1602, 1649, 1816, 2296, 3220, 3224, 3506, 3774
Zero-point energy: 68.8 kcal/mol
Entropy at 298.15 K (vibrations below 60 cm^-1 counted as 60): 444.0 J/(mol K)
Rotational constants (GHz): 1.268, 0.532, 0.382

17
N#CONc1cc(C(=O)O)cnn1
N 0.5714 -3.4368 -2.5720
C -0.1644 -3.0089 -1.7850
O -1.0363 -2.4982 -0.9658
N -0.4370 -2.3805 0.3610
C -0.4052 -1.0160 0.7237
C 0.1118 -0.0464 -0.1395
C 0.1684 1.2267 0.3732
C 0.6789 2.3918 -0.4006
O 0.7347 3.5109 0.0324
O 1.0698 2.0457 -1.6370
C -0.2593 1.4254 1.6929
N -0.7289 0.4535 2.4598
N -0.8229 -0.7794 1.9549
H -1.0917 -2.8647 0.9686
H 0.4455 -0.2832 -1.1385
H 1.3850 2.8515 -2.0657
H -0.2199 2.4088 2.1375

**N#CONc1cnn(C(N)=O)c1Cl, C5H4ClN5O2**

Frequencies (harmonic, cm-1): 21, 37, 50, 74, 152, 177, 192, 232, 271, 280, 371, 373, 454, 500, 536, 576, 586, 600, 649, 651, 697, 730, 763, 786, 904, 997, 1013, 1088, 1109, 1143, 1201, 1257, 1353, 1410, 1424, 1455, 1497, 1587, 1600, 1837, 2284, 3259, 3499, 3604, 3754
Zero-point energy: 67.2 kcal/mol
Entropy at 298.15 K (vibrations below 60 cm^-1 counted as 60): 465.0 J/(mol K)
Rotational constants (GHz): 1.340, 0.453, 0.358

17
N#CONc1cnn(C(N)=O)c1Cl
N -2.0185 2.1115 -3.4004
C -2.1370 2.0657 -2.2465
O -2.2972 1.9729 -0.9668
N -0.9720 2.2907 -0.3106
C -0.2804 1.0837 -0.1388
C 0.6247 0.4966 -1.0497
N 1.1182 -0.6269 -0.5724
N 0.5511 -0.7865 0.6581
C 0.9102 -1.9137 1.4732
N 1.7945 -2.7115 0.8559
O 0.4367 -2.0598 2.5696
C -0.3085 0.2268 0.9415
Cl -1.2150 0.4060 2.3546
H -1.3209 2.6171 0.5863
H 0.9147 0.8580 -2.0217
H 2.1095 -2.4940 -0.0722
H 2.0900 -3.5365 1.3400